# Computed conformers (isolated molecules, atoms numbered as in the SMILES, hydrogens last, from a machine-learned potential, ±0.1 kcal/mol)

## NC(=O)SCCC(=O)[C@@]1(OC(F)(F)F)N[C@@](N)(F)[C@H](C(=O)O)S1

| conformer | shape | ΔE (kcal/mol) |
| --- | --- | --- |
| 1 | H24-N1-C2-O3 -168°; N1-C2-S4-C5 179°; C2-S4-C5-C6 -75°; S4-C5-C6-C7 -175°; C5-C6-C7-O8 -11°; hydrogen bond N15-H···O8 2.09 Å; hydrogen bond N17-H···O21 2.14 Å | 0.00 |
| 2 | H24-N1-C2-O3 -167°; N1-C2-S4-C5 179°; C2-S4-C5-C6 -76°; S4-C5-C6-C7 -174°; C5-C6-C7-O8 2°; hydrogen bond N17-H···O21 2.16 Å | 2.48 |
| 3 | H24-N1-C2-O3 -168°; N1-C2-S4-C5 179°; C2-S4-C5-C6 -75°; S4-C5-C6-C7 -174°; C5-C6-C7-O8 -7°; hydrogen bond N17-H···O21 2.26 Å | 2.77 |
| 4 | H24-N1-C2-O3 9°; N1-C2-S4-C5 178°; C2-S4-C5-C6 -75°; S4-C5-C6-C7 -176°; C5-C6-C7-O8 -56°; hydrogen bond N17-H···O21 2.29 Å | 4.75 |
| 5 | H24-N1-C2-O3 -169°; N1-C2-S4-C5 179°; C2-S4-C5-C6 -75°; S4-C5-C6-C7 -173°; C5-C6-C7-O8 14° | 5.46 |

## NC(=O)SCCC(=O)[C@@]1(OC(F)(F)F)N[C@](N)(F)[C@@H](C(=O)O)S1

| conformer | shape | ΔE (kcal/mol) |
| --- | --- | --- |
| 1 | H24-N1-C2-O3 -167°; N1-C2-S4-C5 -178°; C2-S4-C5-C6 -152°; S4-C5-C6-C7 179°; C5-C6-C7-O8 -11°; hydrogen bond N15-H···O8 2.09 Å | 0.00 |
| 2 | H24-N1-C2-O3 11°; N1-C2-S4-C5 170°; C2-S4-C5-C6 -120°; S4-C5-C6-C7 71°; C5-C6-C7-O8 3°; hydrogen bond N15-H···O8 2.10 Å; hydrogen bond N17-H···O21 2.18 Å | 0.44 |
| 3 | H24-N1-C2-O3 166°; N1-C2-S4-C5 179°; C2-S4-C5-C6 74°; S4-C5-C6-C7 173°; C5-C6-C7-O8 3° | 1.46 |
| 4 | H24-N1-C2-O3 -12°; N1-C2-S4-C5 -177°; C2-S4-C5-C6 74°; S4-C5-C6-C7 67°; C5-C6-C7-O8 12°; hydrogen bond N15-H···O8 2.10 Å | 1.67 |
| 5 | H24-N1-C2-O3 -165°; N1-C2-S4-C5 -176°; C2-S4-C5-C6 73°; S4-C5-C6-C7 68°; C5-C6-C7-O8 7°; hydrogen bond N17-H···O21 2.20 Å | 2.55 |

## NC(=O)SCCC(=O)[C@@]1(OC(F)(F)F)N[C@](N)(F)[C@H](C(=O)O)S1

| conformer | shape | ΔE (kcal/mol) |
| --- | --- | --- |
| 1 | H24-N1-C2-O3 9°; N1-C2-S4-C5 -178°; C2-S4-C5-C6 75°; S4-C5-C6-C7 177°; C5-C6-C7-O8 -15°; hydrogen bond N15-H···O8 2.10 Å; hydrogen bond N17-H···O21 2.25 Å | 0.00 |
| 2 | H24-N1-C2-O3 172°; N1-C2-S4-C5 -178°; C2-S4-C5-C6 74°; S4-C5-C6-C7 178°; C5-C6-C7-O8 -18°; hydrogen bond N15-H···O8 2.12 Å | 0.92 |
| 3 | H24-N1-C2-O3 160°; N1-C2-S4-C5 168°; C2-S4-C5-C6 -118°; S4-C5-C6-C7 70°; C5-C6-C7-O8 2°; hydrogen bond N15-H···O8 2.08 Å; hydrogen bond N17-H···O21 2.25 Å | 2.43 |
| 4 | H24-N1-C2-O3 -8°; N1-C2-S4-C5 -179°; C2-S4-C5-C6 -76°; S4-C5-C6-C7 -178°; C5-C6-C7-O8 71°; hydrogen bond N17-H···O21 2.25 Å | 4.76 |
| 5 | H24-N1-C2-O3 -163°; N1-C2-S4-C5 -174°; C2-S4-C5-C6 62°; S4-C5-C6-C7 60°; C5-C6-C7-O8 47°; hydrogen bond O22-H···N17 1.93 Å | 5.24 |

## NC(=O)Sc1cc(C(=O)O)ccc1N

| conformer | shape | ΔE (kcal/mol) |
| --- | --- | --- |
| 1 | H15-N1-C2-O3 7°; N1-C2-S4-C5 165°; C2-S4-C5-C6 -117°; C6-C7-C8-O9 -180°; C7-C8-O10-H18 -180°; hydrogen bond N14-H···O3 2.14 Å | 0.00 |
| 2 | H15-N1-C2-O3 -6°; N1-C2-S4-C5 -165°; C2-S4-C5-C6 118°; C6-C7-C8-O9 1°; C7-C8-O10-H18 -180°; hydrogen bond N14-H···O3 2.12 Å | 0.02 |
| 3 | H15-N1-C2-O3 165°; N1-C2-S4-C5 -178°; C2-S4-C5-C6 -101°; C6-C7-C8-O9 -179°; C7-C8-O10-H18 180° | 0.58 |
| 4 | H15-N1-C2-O3 164°; N1-C2-S4-C5 -179°; C2-S4-C5-C6 -102°; C6-C7-C8-O9 -1°; C7-C8-O10-H18 -180° | 0.67 |

## NC(=O)Sc1cc(Cl)cc2c1O[C@@H]([N+](=O)[O-])OC2

| conformer | shape | ΔE (kcal/mol) |
| --- | --- | --- |
| 1 | H19-N1-C2-O3 -10°; N1-C2-S4-C5 2°; C2-S4-C5-C6 109°; O12-C13-N14-O15 24°; hydrogen bond N1-H···O15 2.24 Å | 0.00 |
| 2 | H19-N1-C2-O3 -8°; N1-C2-S4-C5 -175°; C2-S4-C5-C6 -116°; O12-C13-N14-O15 44° | 0.58 |
| 3 | H19-N1-C2-O3 163°; N1-C2-S4-C5 172°; C2-S4-C5-C6 120°; O12-C13-N14-O15 86° | 0.59 |
| 4 | H19-N1-C2-O3 -163°; N1-C2-S4-C5 -171°; C2-S4-C5-C6 -121°; O12-C13-N14-O15 48° | 3.62 |

## NC(=O)Sc1cnccc1[C@@H](O)[C@@]12CCN[C@@H]1C2

| conformer | shape | ΔE (kcal/mol) |
| --- | --- | --- |
| 1 | H19-N1-C2-O3 167°; N1-C2-S4-C5 180°; C2-S4-C5-C6 -87°; C9-C10-C11-O12 -30°; C10-C11-O12-H25 163°; hydrogen bond N16-H···O3 2.24 Å | 0.00 |
| 2 | H19-N1-C2-O3 -167°; N1-C2-S4-C5 -168°; C2-S4-C5-C6 113°; C9-C10-C11-O12 -68°; C10-C11-O12-H25 -64°; hydrogen bond O12-H···O3 1.99 Å | 1.04 |
| 3 | H19-N1-C2-O3 -7°; N1-C2-S4-C5 -169°; C2-S4-C5-C6 112°; C9-C10-C11-O12 -51°; C10-C11-O12-H25 -67° | 1.62 |
| 4 | H19-N1-C2-O3 -7°; N1-C2-S4-C5 -169°; C2-S4-C5-C6 112°; C9-C10-C11-O12 -50°; C10-C11-O12-H25 -67° | 1.74 |
| 5 | H19-N1-C2-O3 -6°; N1-C2-S4-C5 -174°; C2-S4-C5-C6 -75°; C9-C10-C11-O12 -43°; C10-C11-O12-H25 -62° | 2.58 |